## Computed bonds broken and formed (gas phase, 298.15 K, bond dissociation enthalpies in kJ/mol, ±2 kJ/mol)

CCOc1cnccn1 + ClCl (chlorine) → Cl (hydrogen chloride) + CCOc1cncc(Cl)n1; broken H-C in CCOc1cnccn1 452, Cl-Cl in ClCl (chlorine) 242; formed H-Cl in Cl (hydrogen chloride) 431, C-Cl in CCOc1cncc(Cl)n1 389; ΔH 694 - 820 = -126 kJ/mol